Reaction energies, computed (gas phase, 298.15 K, ±0.04 eV)

reaction: type; ΔH (eV); ΔG (eV)
- CNC1C(Cc2cc(C(N)=O)nnn2)CCNC1Cl + Cl (hydrogen chloride) = CNC1CNCCC1Cc1cc(C(N)=O)nnn1 + ClCl (chlorine): reverse of the chlorination of a saturated carbon; 1.417; 1.367
- CNC1CNCCC1(Cl)Cc1cc(C(N)=O)nnn1 + Cl (hydrogen chloride) = CNC1CNCCC1Cc1cc(C(N)=O)nnn1 + ClCl (chlorine): reverse of the chlorination of a saturated carbon; 1.466; 1.391
- CNC1CNCCC1Cc1cc(C)nnn1 + NC=O (formamide) = CNC1CNCCC1Cc1cc(C(N)=O)nnn1 + C (methane): reverse of the exchange of groups with methane; -0.353; -0.206
- CNC1CNCCC1Cc1cc(C(=O)O)nnn1 + N (ammonia) = CNC1CNCCC1Cc1cc(C(N)=O)nnn1 + O (water): reverse of the hydrolysis of the C(=O)-N bond; -0.261; -0.298
- CNC1CNCCC1Cc1nnnc(C(N)=O)c1Cl + Cl (hydrogen chloride) = CNC1CNCCC1Cc1cc(C(N)=O)nnn1 + ClCl (chlorine): reverse of the chlorination of the aromatic ring; 1.043; 0.987
- CNC1CNCCC1Cc1nnnc(C(N)=O)c1[N+](=O)[O-] + O (water) = CNC1CNCCC1Cc1cc(C(N)=O)nnn1 + O[N+](=O)[O-] (nitric acid): reverse of the nitration of the aromatic ring with nitric acid; 0.875; 0.778
- CNC1CNCCC1C + Cc1cc(C(N)=O)nnn1 = CNC1CNCCC1Cc1cc(C(N)=O)nnn1 + C (methane): reverse of the exchange of groups with methane; -0.149; 0.003
- CNC1CNCCCC1NS(=O)(=O)C1(Cl)CCCS1 + Cl (hydrogen chloride) = CNC1CNCCCC1NS(=O)(=O)C1CCCS1 + ClCl (chlorine): reverse of the chlorination of a saturated carbon; 0.855; 0.841
- O=S(=O)(NC1CCCNCC1NCCl)C1CCCS1 + Cl (hydrogen chloride) = CNC1CNCCCC1NS(=O)(=O)C1CCCS1 + ClCl (chlorine): reverse of the chlorination of a saturated carbon; 1.332; 1.323
- CNC1CNCCCC1NS(=O)(=O)C1CCCS1=O + O (water) = CNC1CNCCCC1NS(=O)(=O)C1CCCS1 + OO (hydrogen peroxide): reverse of the oxidation of the sulfur atom with hydrogen peroxide; 2.018; 1.943